Bonds broken and formed, computed (isolated molecules, 298.15 K, bond dissociation enthalpies in kJ/mol, ±2 kJ/mol):

NC(C(=O)NCCl)c1cccs1 + hydrogen peroxide (OO) → O=C(O)NCCl + NC(O)c1cccs1: ΔH -291.1 kJ/mol
  broken: C-C in NC(C(=O)NCCl)c1cccs1 292.5, O-O in hydrogen peroxide (OO) 209.5
  formed: C-O in O=C(O)NCCl 462.8, C-O in NC(O)c1cccs1 330.3

C=CCOC(=O)C(N)C(=O)OC + hydrogen ([H][H]) → C=CCOC(=O)C(N)C=O + methanol (CO): ΔH 36.7 kJ/mol
  broken: C-O in C=CCOC(=O)C(N)C(=O)OC 418.3, H-H in hydrogen ([H][H]) 435.4
  formed: C-H in C=CCOC(=O)C(N)C=O 378.9, O-H in methanol (CO) 438.1

FC(F)(F)c1ccc(CS)cc1 + water (O) → OCc1ccc(C(F)(F)F)cc1 + hydrogen sulfide (S): ΔH 37.7 kJ/mol
  broken: C-S in FC(F)(F)c1ccc(CS)cc1 259.7, O-H in water (O) 496.4
  formed: C-O in OCc1ccc(C(F)(F)F)cc1 337.9, S-H in hydrogen sulfide (S) 380.5